**Geometry (calculated, gas phase, Å, at the energy minimum)**

20
C6H10O4
H 2.5458 1.4903 1.2815
H -1.9798 -1.6534 -0.4358
O 1.8028 -1.3668 -1.4131
O -2.5290 1.2844 -1.1145
H 2.2686 -2.2119 -1.4350
C 0.4917 0.7526 -0.1616
C 1.6051 1.3105 1.8096
C -1.5827 -0.6863 -0.1179
C 0.5827 -1.6274 -0.9012
H 1.3952 0.9812 -0.7332
H -1.4299 -0.7756 0.9597
H -0.4767 -0.0743 -1.8515
C -0.2724 -0.3834 -0.8230
O 0.8314 0.3382 1.1441
C -2.6455 0.3416 -0.3673
H 1.0622 2.2566 1.8919
H -3.5904 0.1814 0.1809
H -0.1366 1.6475 -0.1316
O 0.2396 -2.7361 -0.5863
H 1.8182 0.9309 2.8042
SMILES: COC[C@H](CC=O)C(=O)O

22
C7H12O3
H 2.5393 0.7136 -0.0505
H -1.7242 -1.7669 -0.3516
O -0.8993 0.8502 -1.7801
H -0.6733 -2.2069 -1.6978
H 0.8905 0.6644 1.8038
C -1.5510 0.5603 2.7455
O 1.8394 -1.1806 -2.4025
H -0.7990 0.6692 3.5330
C -1.3632 -1.4475 -1.3294
H -0.2283 1.6179 0.8029
C 0.0739 0.5985 1.0737
H -2.1903 -1.3219 -2.0211
H 1.4461 1.5734 -1.1203
O -1.0160 -0.1050 1.6234
C -0.6157 -0.1600 -1.1730
H -2.3742 -0.0421 3.1173
C 2.3012 -0.1550 -1.9629
C 1.7354 0.5750 -0.7794
H 3.1870 0.3057 -2.4332
H -1.9221 1.5522 2.4733
C 0.5389 -0.1361 -0.1713
H 0.8049 -1.1582 0.1001
SMILES: COC[C@H](CC=O)C(C)=O